## Conformers (computed, gas phase, atoms numbered as in the SMILES, hydrogens last, from a machine-learned potential, ±0.4 kJ/mol)

### COc1ccc(C(C)=O)cc1

conformer: shape, ΔE (kJ/mol)
1: C1-O2-C3-C4 0°; C5-C6-C7-C8 180°, 0.00
2: C1-O2-C3-C4 0°; C5-C6-C7-C8 -1°, 0.08

### CNc1cc(C=O)ccc1/C=N/O

1: C1-N2-C3-C4 -1°; C4-C5-C6-O7 1°; C9-C10-C11-N12 -180°; C11-N12-O13-H23 -180°; hydrogen bond N2-H···N12 1.95 Å, 0.00
2: C1-N2-C3-C4 1°; C4-C5-C6-O7 180°; C9-C10-C11-N12 180°; C11-N12-O13-H23 -180°; hydrogen bond N2-H···N12 1.94 Å, 1.71
3: C1-N2-C3-C4 9°; C4-C5-C6-O7 1°; C9-C10-C11-N12 -27°; C11-N12-O13-H23 179°, 19.81
4: C1-N2-C3-C4 -110°; C4-C5-C6-O7 -1°; C9-C10-C11-N12 23°; C11-N12-O13-H23 -179°, 28.75

### CO[C@H]1CN[C@H]2CCCC[C@]23CC[C@@H]13

1: C1-O2-C3-C4 80°; O2 on C3 axial; C7 on C6 equatorial; C10 on C11 axial; C12 on C11 equatorial; C13 on C14 equatorial; N5 on C6 axial; C12 on C11 axial; C14 on C11 equatorial, 0.00
2: C1-O2-C3-C4 69°, 23.06
3: C1-O2-C3-C4 162°, 24.99

### CO[C@H]1CN[C@H]2CCCC[C@@]23CC[C@H]13

1: C1-O2-C3-C4 172°, 0.00
2: C1-O2-C3-C4 173°, 3.58
3: C1-O2-C3-C4 72°, 4.01
4: C1-O2-C3-C4 72°, 7.76
5: C1-O2-C3-C4 172°, 8.16

### CO[C@H]1CN[C@H]2CCCC[C@@]23CC[C@@H]13

1: C1-O2-C3-C4 63°, 0.00
2: C1-O2-C3-C4 -43°, 14.54
3: C1-O2-C3-C4 -42°, 20.79
4: C1-O2-C3-C4 67°, 21.45
5: C1-O2-C3-C4 61°, 22.13

### C=CCOC/C=C/CCO

1: C1-C2-C3-O4 -128°; C2-C3-O4-C5 62°; C3-O4-C5-C6 64°; O4-C5-C6-C7 -127°; C6-C7-C8-C9 -110°, 0.00
2: C1-C2-C3-O4 -7°; C2-C3-O4-C5 -82°; C3-O4-C5-C6 167°; O4-C5-C6-C7 -6°; C6-C7-C8-C9 -108°, 2.30
3: C1-C2-C3-O4 -127°; C2-C3-O4-C5 -178°; C3-O4-C5-C6 -177°; O4-C5-C6-C7 -121°; C6-C7-C8-C9 -105°, 2.65
4: C1-C2-C3-O4 -123°; C2-C3-O4-C5 70°; C3-O4-C5-C6 175°; O4-C5-C6-C7 126°; C6-C7-C8-C9 -105°, 2.79
5: C1-C2-C3-O4 -5°; C2-C3-O4-C5 -84°; C3-O4-C5-C6 -86°; O4-C5-C6-C7 -3°; C6-C7-C8-C9 108°, 4.56